## Calculated tautomeric equilibria (isolated molecules, 298.15 K, from a machine-learned potential, ±0.02 eV)

tautomer A: tautomer B, ΔH (A to B) (eV), ΔG (A to B) (eV)
- N#CC1CC=C(O)CC1: N#CC1CCC(=O)CC1, -0.387, -0.385
- NC(O)=C1CC(Br)CC=C1O: NC(=O)C1CC(Br)CCC1=O, -1.101, -1.087
- NC(=O)C1CC(Br)CC=C1O: NC(=O)C1CC(Br)CCC1=O, -0.394, -0.387
- NC(=O)C1=C(O)CCC(Br)C1: NC(=O)C1CC(Br)CCC1=O, 0.074, 0.070
- NC(O)=C1CC(Br)CCC1=O: NC(=O)C1CC(Br)CCC1=O, -0.130, -0.132